Calculated effects of one substituent (gas phase, 298.15 K, ±2 kJ/mol)

Bond dissociation enthalpy

substituent: molecule, product, bond dissociation enthalpy (kJ/mol)
H: CC([SiH3])CO, CC([SiH3])[CH]O + [H], 394
bromo: OCC([SiH3])CBr, O[CH]C([SiH3])CBr + [H], 397
hydroxy: OCC([SiH3])CO, O[CH]C([SiH3])CO + [H], 387
methylsulfonyl: CS(=O)(=O)CC([SiH3])CO, CS(=O)(=O)CC([SiH3])[CH]O + [H], 395
methoxy: COCC([SiH3])CO, COCC([SiH3])[CH]O + [H], 387
propynyl: CC#CCC([SiH3])CO, CC#CCC([SiH3])[CH]O + [H], 392
aminomethyl: NCCC([SiH3])CO, NCCC([SiH3])[CH]O + [H], 387
2-oxopropyl: CC(=O)CCC([SiH3])CO, CC(=O)CCC([SiH3])[CH]O + [H], 401
4-(trifluoromethyl)phenyl: OCC([SiH3])Cc1ccc(C(F)(F)F)cc1, O[CH]C([SiH3])Cc1ccc(C(F)(F)F)cc1 + [H], 394

Deprotonation enthalpy

substituent: molecule, product, deprotonation enthalpy (kJ/mol)
carboxy: O=C(O)CC(=O)NCO, O=C(O)[CH-]C(=O)NCO, 1399
aminomethyl: NCCC(=O)NCO, NC[CH-]C(=O)NCO, 1533
acetoxy: CC(=O)OCC(=O)NCO, CC(=O)O[CH-]C(=O)NCO, 1516
H: CC(=O)NCO, [CH2-]C(=O)NCO, 1541
methylthio: CSCC(=O)NCO, CS[CH-]C(=O)NCO, 1489
ethyl: CCCC(=O)NCO, CC[CH-]C(=O)NCO, 1537
nitro: O=C(C[N+](=O)[O-])NCO, O=C([CH-][N+](=O)[O-])NCO, 1368
methoxycarbonyl: COC(=O)CC(=O)NCO, COC(=O)[CH-]C(=O)NCO, 1420
amino: NCC(=O)NCO, N[CH-]C(=O)NCO, 1549
acetamido: CC(=O)NCC(=O)NCO, CC(=O)N[CH-]C(=O)NCO, 1495
phenyl: O=C(Cc1ccccc1)NCO, O=C([CH-]c1ccccc1)NCO, 1480
cyclopropyl: O=C(CC1CC1)NCO, O=C([CH-]C1CC1)NCO, 1532

Proton affinity

substituent: molecule, product, proton affinity (kJ/mol)
acetoxy: CC(=O)OC(=O)CCO, CC(=O)OC(=[OH+])CCO, 857
phenoxy: O=C(CCO)Oc1ccccc1, OCCC(=[OH+])Oc1ccccc1, 870
hydroxymethyl: O=C(CO)CCO, OCCC(=[OH+])CO, 839
amino: NC(=O)CCO, NC(=[OH+])CCO, 903
H: O=CCCO, OCCC=[OH+], 825
carboxy: O=C(O)C(=O)CCO, O=C(O)C(=[OH+])CCO, 804
benzyl: O=C(CCO)Cc1ccccc1, OCCC(=[OH+])Cc1ccccc1, 879
carboxymethyl: O=C(O)CC(=O)CCO, O=C(O)CC(=[OH+])CCO, 866